Computed forces (±0.009 eV/Å), one bond to hydrogen stretched or pressed. Atoms in the order of the SMILES, hydrogens last

molecule,bond,relaxed length (Å),length (Å),"force on H, away from its neighbour (eV/Å)",energy above the relaxed shape (eV)
C=C[C@H](C#N)S/C=C\c1cccs1,C12–H22,1.076,1.291,-4.334,0.569
CC(=O)OC(=O)CC(=O)C(F)F,C1–H15,1.090,1.416,-4.578,1.011
Cc1ccc(/C=[O+]/[O-])cc1,C10–H18,1.082,1.191,-2.780,0.167
CC(=O)NCC(=O)N(C)CCl,C9–H19,1.090,1.200,-2.606,0.157